Calculated conformers (gas phase, atoms numbered as in the SMILES, hydrogens last, ±0.1 kcal/mol):

Cc1ccc([C@H](F)CS(C)(=O)=O)cc1:

conformer: shape | ΔE (kcal/mol)
1: C4-C5-C6-F7 -150°; C5-C6-C8-S9 -170°; C6-C8-S9-C10 -74° | 0.00
2: C4-C5-C6-F7 32°; C5-C6-C8-S9 -167°; C6-C8-S9-C10 -72° | 0.02
3: C4-C5-C6-F7 -134°; C5-C6-C8-S9 -67°; C6-C8-S9-C10 84° | 0.15
4: C4-C5-C6-F7 -138°; C5-C6-C8-S9 -67°; C6-C8-S9-C10 -161° | 2.59

CC(=O)N[C@H]1CCCO[C@H]1CCc1nc(C(F)(F)F)n[nH]1:

1: C1-C2-N4-C5 176°; C2-N4-C5-C6 141°; O9-C10-C11-C12 -168°; C10-C11-C12-C13 -160°; C11-C12-C13-N14 -95°; N4 on C5 axial; C11 on C10 equatorial; hydrogen bond N21-H···O3 1.93 Å | 0.00
2: C1-C2-N4-C5 -176°; C2-N4-C5-C6 114°; O9-C10-C11-C12 162°; C10-C11-C12-C13 46°; C11-C12-C13-N14 60°; N4 on C5 axial; C11 on C10 equatorial; hydrogen bond N21-H···O3 2.06 Å | 1.24
3: C1-C2-N4-C5 -176°; C2-N4-C5-C6 115°; O9-C10-C11-C12 163°; C10-C11-C12-C13 45°; C11-C12-C13-N14 59°; N4 on C5 axial; C11 on C10 equatorial; hydrogen bond N21-H···O3 2.07 Å | 1.27
4: C1-C2-N4-C5 -178°; C2-N4-C5-C6 84°; O9-C10-C11-C12 -50°; C10-C11-C12-C13 -50°; C11-C12-C13-N14 -84°; N4 on C5 axial; C11 on C10 equatorial | 4.06
5: C1-C2-N4-C5 -179°; C2-N4-C5-C6 86°; O9-C10-C11-C12 -48°; C10-C11-C12-C13 -51°; C11-C12-C13-N14 -88°; N4 on C5 axial; C11 on C10 equatorial | 4.11